Bond strengths, computed (gas phase, 298.15 K, ±0.5 kcal/mol):

Nc1c[nH]c(-c2ccccc2)n1:

bond	radicals formed	bond dissociation enthalpy (kcal/mol)
C-C	Nc1c[nH][c]n1 + phenyl radical, [c]1ccccc1	125.3
C-H	Nc1c[nH]c(-c2cc[c]cc2)n1 + hydrogen atom, [H]	113.0
C-H	Nc1c[nH]c(-c2c[c]ccc2)n1 + hydrogen atom, [H]	112.6
C-H	Nc1c[nH]c(-c2[c]cccc2)n1 + hydrogen atom, [H]	111.4
C-H	Nc1[c][nH]c(-c2ccccc2)n1 + hydrogen atom, [H]	110.2
C-N	amino radical, [NH2] + [c]1c[nH]c(-c2ccccc2)n1	108.5
N-H	[NH]c1c[nH]c(-c2ccccc2)n1 + hydrogen atom, [H]	86.3
N-H	NC1=C[N]C(c2ccccc2)=N1 + hydrogen atom, [H]	77.5

CS(=O)(=O)CC#CC[N+](=O)[O-]:

bond	radicals formed	bond dissociation enthalpy (kcal/mol)
C-C	[CH2]S(C)(=O)=O + [C]#CC[N+](=O)[O-]	128.6
C-C	[C]#CCS(C)(=O)=O + [CH2][N+](=O)[O-]	122.6
C-H	[CH2]S(=O)(=O)CC#CC[N+](=O)[O-] + hydrogen atom, [H]	104.6
C-H	CS(=O)(=O)[CH]C#CC[N+](=O)[O-] + hydrogen atom, [H]	92.0
C-H	CS(=O)(=O)CC#C[CH][N+](=O)[O-] + hydrogen atom, [H]	87.6
C-S	methyl radical, [CH3] + O=[N+]([O-])CC#CC[S](=O)=O	74.3
C-S	C[S](=O)=O + [CH2]C#CC[N+](=O)[O-]	60.2
C-N	[CH2]C#CCS(C)(=O)=O + O=[N+][O-]	46.2

C=Cc1cccc(NCC2CC2)c1:

bond	radicals formed	bond dissociation enthalpy (kcal/mol)
C-C	vinyl radical, [CH]=C + [c]1cccc(NCC2CC2)c1	115.7
C-H	C=Cc1[c]ccc(NCC2CC2)c1 + hydrogen atom, [H]	113.3
C-H	C=Cc1cc[c]c(NCC2CC2)c1 + hydrogen atom, [H]	113.1
C-H	C=Cc1c[c]cc(NCC2CC2)c1 + hydrogen atom, [H]	112.4
C-H	C=Cc1[c]c(NCC2CC2)ccc1 + hydrogen atom, [H]	112.2
C-H	[CH]=Cc1cccc(NCC2CC2)c1 + hydrogen atom, [H]	110.8
C-H	C=Cc1cccc(NCC2[CH]C2)c1 + hydrogen atom, [H]	109.0
C-H	C=Cc1cccc(NC[C]2CC2)c1 + hydrogen atom, [H]	107.3
C-H	C=[C]c1cccc(NCC2CC2)c1 + hydrogen atom, [H]	103.3
C-N	C=Cc1c[c]ccc1 + [NH]CC1CC1	101.0
C-C	[CH2]Nc1cccc(C=C)c1 + [CH]1CC1	90.5
C-H	C=Cc1cccc(N[CH]C2CC2)c1 + hydrogen atom, [H]	90.3
N-H	C=Cc1cccc([N]CC2CC2)c1 + hydrogen atom, [H]	89.1
C-N	C=Cc1cccc([NH])c1 + [CH2]C1CC1	71.2

FCCCCC(F)(F)F:

bond	radicals formed	bond dissociation enthalpy (kcal/mol)
C-F	FCCCC[C](F)F + fluorine atom, [F]	127.5
C-F	fluorine atom, [F] + [CH2]CCCC(F)(F)F	112.8
C-H	FCCC[CH]C(F)(F)F + hydrogen atom, [H]	101.9
C-C	[CH2]CCCF + F[C](F)F	101.4
C-H	FC[CH]CCC(F)(F)F + hydrogen atom, [H]	100.3
C-H	FCC[CH]CC(F)(F)F + hydrogen atom, [H]	100.0
C-H	F[CH]CCCC(F)(F)F + hydrogen atom, [H]	99.5
C-C	[CH2]CCF + [CH2]C(F)(F)F	92.9
C-C	[CH2]F + [CH2]CCC(F)(F)F	91.9
C-C	[CH2]CF + [CH2]CC(F)(F)F	90.8